# Calculated tautomers (isolated molecules, 298.15 K, from a machine-learned potential, ±2 kJ/mol)

tautomer A: tautomer B; ΔH (A to B) (kJ/mol); ΔG (A to B) (kJ/mol); B at equilibrium (%)
- CC(=O)NC(Cl)CCC(F)F: C=C(O)NC(Cl)CCC(F)F; 94.7; 98.7; <1
- CC(=O)NC(Cl)CCC(F)F: CC(O)=NC(Cl)CCC(F)F; 48.4; 48.6; <1
- CC(=O)NCCC(Cl)P(C)C: CC(O)=NCCC(Cl)P(C)C; 51.5; 53.6; <1
- CC(=O)NCCC(Cl)P(C)C: C=C(O)NCCC(Cl)P(C)C; 106.7; 109.8; <1
- CC(=O)NCCC(Cl)S(C)=O: CC(O)=NCCC(Cl)S(C)=O; 56.6; 61.7; <1
- CC(=O)NCCC(Cl)S(C)=O: C=C(O)NCCC(Cl)S(C)=O; 100.9; 109.2; <1